Calculated positions (Å), a relaxed molecule. Atoms in the order of the SMILES, hydrogens last

**C#CC(=O)C=O**

Double bonds: C3=O4, C5=O6
Triple bond: C1#C2

Angles: C1–C2–C3 179°, C2–C3–O4 124°, C2–C3–C5 117°, O4–C3–C5 119°, C3–C5–O6 123°

Positions:
C1 -0.13 -1.70 -1.29
C2 0.24 -0.80 -0.58
C3 0.65 0.29 0.28
O4 1.80 0.53 0.57
C5 -0.45 1.18 0.85
O6 -1.62 1.01 0.62
H7 -0.44 -2.49 -1.92
H8 -0.06 1.99 1.48